Calculated positions (Å) and forces (kJ/mol/Å, ±0.9), a distorted molecule. Atoms in the order of the SMILES, hydrogens last

C=C(C)c1ccc(S)s1:

Energy above the relaxed shape: 75.7 kJ/mol

17
positions, forces
C 0.608 -1.275 2.046 157.2 -386.4 48.5
C 0.048 -0.265 1.433 -16.1 213.4 81.2
C -0.591 0.829 2.281 -325.2 -20.7 -113.9
C 0.176 -0.046 0.018 -69.0 100.1 -196.6
C 0.892 -0.722 -0.955 33.4 -95.8 157.9
C 0.658 -0.331 -2.276 19.4 -51.4 8.0
C -0.287 0.644 -2.296 32.7 71.4 -321.4
S -0.729 1.561 -3.767 144.8 46.0 44.4
S -0.774 1.214 -0.846 -26.3 -49.5 283.7
H 1.116 -2.159 1.482 -91.5 174.4 89.6
H 0.565 -1.438 3.138 -3.4 38.0 -74.8
H -1.743 0.922 1.917 228.1 -21.6 76.5
H -0.676 0.573 3.358 47.8 29.6 -78.2
H -0.210 1.830 2.057 29.8 -26.2 37.8
H 1.522 -1.555 -0.635 -3.6 30.1 -37.5
H 1.148 -0.758 -3.143 -21.4 15.2 10.8
H -1.882 1.031 -3.978 -136.8 -66.7 -15.9